Tautomeric equilibria, computed (gas phase, 298.15 K, ±1.7 kJ/mol):

tautomer A,tautomer B,ΔH (A to B) (kJ/mol),ΔG (A to B) (kJ/mol),B at equilibrium (%)
C[Si](C)(C)CC=NO,C[Si](C)(C)CCN=O,73,70,<1
NCN1CC(c2ccccc2)CC1=O,NCN1CC(c2ccccc2)C=C1O,101,106,<1
C#Cc1c[nH]c(OC)n1,C#Cc1cnc(OC)[nH]1,-3,-3,79